# Reaction thermochemistry, computed (isolated molecules, 298.15 K, from a machine-learned potential, ±0.7 kcal/mol)

reaction                                                                         type                                                       ΔH (kcal/mol)  ΔG (kcal/mol)
CS(=O)(=O)CC(CCl)C[N+](=O)[O-] + Cl = CC(C[N+](=O)[O-])CS(C)(=O)=O + ClCl        reverse of the chlorination of a saturated carbon          26.9           26.5
CC(C)C[N+](=O)[O-] + CS(C)(=O)=O = CC(C[N+](=O)[O-])CS(C)(=O)=O + C              reverse of the exchange of groups with methane             -2.1           0.4
CC(CN)CS(C)(=O)=O + 2 O = CC(C[N+](=O)[O-])CS(C)(=O)=O + 3 [H][H]                reverse of the reduction of the nitro group with hydrogen  104.3          100.8
CC(C[N+](=O)[O-])C(Cl)S(C)(=O)=O + Cl = CC(C[N+](=O)[O-])CS(C)(=O)=O + ClCl      reverse of the chlorination of a saturated carbon          24.9           24.4
CC(Cl)(C[N+](=O)[O-])C[N+](=O)[O-] + Cl = CC(C[N+](=O)[O-])C[N+](=O)[O-] + ClCl  reverse of the chlorination of a saturated carbon          27.6           26.1
O=[N+]([O-])CC(CCl)C[N+](=O)[O-] + Cl = CC(C[N+](=O)[O-])C[N+](=O)[O-] + ClCl    reverse of the chlorination of a saturated carbon          26.8           26.0
CC(CN)C[N+](=O)[O-] + 2 O = CC(C[N+](=O)[O-])C[N+](=O)[O-] + 3 [H][H]            reverse of the reduction of the nitro group with hydrogen  105.8          101.9
CC(C)C[N+](=O)[O-] + C[N+](=O)[O-] = CC(C[N+](=O)[O-])C[N+](=O)[O-] + C          reverse of the exchange of groups with methane             -2.1           0.6